**Bond dissociation enthalpies (computed, gas phase, 298.15 K, machine-learned potential, ±0.5 kcal/mol)**

CC(=O)c1ccnc(C(=O)O)c1:

| bond | radicals formed | bond dissociation enthalpy (kcal/mol) |
| --- | --- | --- |
| C-C | methyl radical ([CH3]) + O=[C]c1ccnc(C(=O)O)c1 | 87.5 |
| C-H | [CH2]C(=O)c1ccnc(C(=O)O)c1 + hydrogen atom ([H]) | 96.3 |
| C-C | acetyl radical (C[C]=O) + O=C(O)c1c[c]ccn1 | 96.5 |
| C-C | CC(=O)c1c[c]ncc1 + O=[C]O | 102.7 |
| C-H | CC(=O)c1c[c]nc(C(=O)O)c1 + hydrogen atom ([H]) | 109.7 |
| C-O | CC(=O)c1ccnc([C]=O)c1 + hydroxyl radical ([OH]) | 113.0 |
| O-H | CC(=O)c1ccnc(C([O])=O)c1 + hydrogen atom ([H]) | 113.1 |
| C-H | CC(=O)c1[c]cnc(C(=O)O)c1 + hydrogen atom ([H]) | 114.7 |
| C-H | CC(=O)c1[c]c(C(=O)O)ncc1 + hydrogen atom ([H]) | 115.1 |

CC(=O)c1ccnc(C(C)(C)C)c1:

| bond | radicals formed | bond dissociation enthalpy (kcal/mol) |
| --- | --- | --- |
| C-C | C[C](C)c1cc(C(C)=O)ccn1 + methyl radical ([CH3]) | 75.9 |
| C-C | methyl radical ([CH3]) + CC(C)(C)c1cc([C]=O)ccn1 | 85.9 |
| C-C | acetyl radical (C[C]=O) + CC(C)(C)c1c[c]ccn1 | 95.9 |
| C-H | [CH2]C(=O)c1ccnc(C(C)(C)C)c1 + hydrogen atom ([H]) | 96.4 |
| C-C | CC(=O)c1c[c]ncc1 + tert-butyl radical (C[C](C)C) | 96.5 |
| C-H | [CH2]C(C)(C)c1cc(C(C)=O)ccn1 + hydrogen atom ([H]) | 102.3 |
| C-H | CC(=O)c1c[c]nc(C(C)(C)C)c1 + hydrogen atom ([H]) | 106.7 |
| C-H | CC(=O)c1[c]c(C(C)(C)C)ncc1 + hydrogen atom ([H]) | 111.0 |
| C-H | CC(=O)c1[c]cnc(C(C)(C)C)c1 + hydrogen atom ([H]) | 112.8 |

CC(=O)c1ccnc(C(F)(F)F)c1:

| bond | radicals formed | bond dissociation enthalpy (kcal/mol) |
| --- | --- | --- |
| C-C | methyl radical ([CH3]) + O=[C]c1ccnc(C(F)(F)F)c1 | 86.2 |
| C-C | acetyl radical (C[C]=O) + FC(F)(F)c1c[c]ccn1 | 95.5 |
| C-H | [CH2]C(=O)c1ccnc(C(F)(F)F)c1 + hydrogen atom ([H]) | 95.7 |
| C-C | CC(=O)c1c[c]ncc1 + F[C](F)F | 103.4 |
| C-H | CC(=O)c1c[c]nc(C(F)(F)F)c1 + hydrogen atom ([H]) | 108.0 |
| C-H | CC(=O)c1[c]c(C(F)(F)F)ncc1 + hydrogen atom ([H]) | 113.5 |
| C-H | CC(=O)c1[c]cnc(C(F)(F)F)c1 + hydrogen atom ([H]) | 113.6 |
| C-F | CC(=O)c1ccnc([C](F)F)c1 + fluorine atom ([F]) | 117.9 |

CC(=O)c1ccnc(C(N)=O)c1:

| bond | radicals formed | bond dissociation enthalpy (kcal/mol) |
| --- | --- | --- |
| C-C | methyl radical ([CH3]) + NC(=O)c1cc([C]=O)ccn1 | 87.2 |
| C-H | [CH2]C(=O)c1ccnc(C(N)=O)c1 + hydrogen atom ([H]) | 96.3 |
| C-C | acetyl radical (C[C]=O) + NC(=O)c1c[c]ccn1 | 96.5 |
| C-C | CC(=O)c1c[c]ncc1 + N[C]=O | 100.5 |
| C-N | CC(=O)c1ccnc([C]=O)c1 + amino radical ([NH2]) | 105.6 |
| C-H | CC(=O)c1c[c]nc(C(N)=O)c1 + hydrogen atom ([H]) | 108.8 |
| C-H | CC(=O)c1[c]cnc(C(N)=O)c1 + hydrogen atom ([H]) | 114.5 |
| C-H | CC(=O)c1[c]c(C(N)=O)ncc1 + hydrogen atom ([H]) | 114.9 |
| N-H | CC(=O)c1ccnc(C([NH])=O)c1 + hydrogen atom ([H]) | 116.7 |

CC(=O)c1ccnc(C2CC2)c1:

| bond | radicals formed | bond dissociation enthalpy (kcal/mol) |
| --- | --- | --- |
| C-C | methyl radical ([CH3]) + O=[C]c1ccnc(C2CC2)c1 | 85.8 |
| C-C | acetyl radical (C[C]=O) + [c]1ccnc(C2CC2)c1 | 96.0 |
| C-H | [CH2]C(=O)c1ccnc(C2CC2)c1 + hydrogen atom ([H]) | 96.4 |
| C-H | CC(=O)c1ccnc([C]2CC2)c1 + hydrogen atom ([H]) | 101.1 |
| C-H | CC(=O)c1c[c]nc(C2CC2)c1 + hydrogen atom ([H]) | 107.1 |
| C-H | CC(=O)c1ccnc(C2[CH]C2)c1 + hydrogen atom ([H]) | 109.0 |
| C-C | CC(=O)c1c[c]ncc1 + [CH]1CC1 | 111.3 |
| C-H | CC(=O)c1[c]c(C2CC2)ncc1 + hydrogen atom ([H]) | 112.2 |
| C-H | CC(=O)c1[c]cnc(C2CC2)c1 + hydrogen atom ([H]) | 113.0 |

CC(=O)c1ccnc(CN)c1:

| bond | radicals formed | bond dissociation enthalpy (kcal/mol) |
| --- | --- | --- |
| C-N | [CH2]c1cc(C(C)=O)ccn1 + amino radical ([NH2]) | 75.1 |
| C-H | CC(=O)c1ccnc([CH]N)c1 + hydrogen atom ([H]) | 76.1 |
| C-C | methyl radical ([CH3]) + NCc1cc([C]=O)ccn1 | 86.1 |
| C-C | CC(=O)c1c[c]ncc1 + [CH2]N | 92.8 |
| C-C | acetyl radical (C[C]=O) + NCc1c[c]ccn1 | 96.0 |
| C-H | [CH2]C(=O)c1ccnc(CN)c1 + hydrogen atom ([H]) | 96.4 |
| N-H | CC(=O)c1ccnc(C[NH])c1 + hydrogen atom ([H]) | 100.4 |
| C-H | CC(=O)c1c[c]nc(CN)c1 + hydrogen atom ([H]) | 107.5 |
| C-H | CC(=O)c1[c]c(CN)ncc1 + hydrogen atom ([H]) | 112.3 |
| C-H | CC(=O)c1[c]cnc(CN)c1 + hydrogen atom ([H]) | 113.1 |

CC(=O)c1ccnc(Cc2ccccc2)c1:

| bond | radicals formed | bond dissociation enthalpy (kcal/mol) |
| --- | --- | --- |
| C-H | CC(=O)c1ccnc([CH]c2ccccc2)c1 + hydrogen atom ([H]) | 82.4 |
| C-C | methyl radical ([CH3]) + O=[C]c1ccnc(Cc2ccccc2)c1 | 86.3 |
| C-C | CC(=O)c1c[c]ncc1 + benzyl radical ([CH2]c1ccccc1) | 88.2 |
| C-C | [CH2]c1cc(C(C)=O)ccn1 + phenyl radical ([c]1ccccc1) | 92.4 |
| C-C | acetyl radical (C[C]=O) + [c]1ccnc(Cc2ccccc2)c1 | 96.5 |
| C-H | [CH2]C(=O)c1ccnc(Cc2ccccc2)c1 + hydrogen atom ([H]) | 96.8 |
| C-H | CC(=O)c1c[c]nc(Cc2ccccc2)c1 + hydrogen atom ([H]) | 107.4 |
| C-H | CC(=O)c1[c]c(Cc2ccccc2)ncc1 + hydrogen atom ([H]) | 112.3 |
| C-H | CC(=O)c1ccnc(Cc2c[c]ccc2)c1 + hydrogen atom ([H]) | 112.6 |
| C-H | CC(=O)c1ccnc(Cc2[c]cccc2)c1 + hydrogen atom ([H]) | 112.7 |
| C-H | CC(=O)c1ccnc(Cc2cc[c]cc2)c1 + hydrogen atom ([H]) | 113.0 |
| C-H | CC(=O)c1[c]cnc(Cc2ccccc2)c1 + hydrogen atom ([H]) | 113.4 |

CC(=O)c1ccnc(N(C)C)c1:

| bond | radicals formed | bond dissociation enthalpy (kcal/mol) |
| --- | --- | --- |
| C-N | C[N]c1cc(C(C)=O)ccn1 + methyl radical ([CH3]) | 74.4 |
| C-C | methyl radical ([CH3]) + CN(C)c1cc([C]=O)ccn1 | 85.7 |
| C-H | [CH2]N(C)c1cc(C(C)=O)ccn1 + hydrogen atom ([H]) | 90.8 |
| C-H | [CH2]C(=O)c1ccnc(N(C)C)c1 + hydrogen atom ([H]) | 96.3 |
| C-C | acetyl radical (C[C]=O) + CN(C)c1c[c]ccn1 | 96.4 |
| C-N | CC(=O)c1c[c]ncc1 + C[N]C | 97.0 |
| C-H | CC(=O)c1c[c]nc(N(C)C)c1 + hydrogen atom ([H]) | 106.8 |
| C-H | CC(=O)c1[c]c(N(C)C)ncc1 + hydrogen atom ([H]) | 110.8 |
| C-H | CC(=O)c1[c]cnc(N(C)C)c1 + hydrogen atom ([H]) | 113.9 |